Proton affinities of CN(C=O)CCCl, calculated (gas phase, 298.15 K, ±0.4 kcal/mol)

ion formed	atom	proton affinity (kcal/mol)
CN(C=[OH+])CCCl	O	211.1